**Conformers (calculated, gas phase, atoms numbered as in the SMILES, hydrogens last, ±0.004 eV)**

**NS(=O)(=O)[C@H]1OCCC[C@@H]1S(=O)(=O)c1ccnnn1**

conformer: shape | energy above the lowest (eV)
- 1: H20-N1-S2-O3 54°; N1-S2-C5-O6 54°; C9-C10-S11-O12 -176°; C10-S11-C14-C15 -144°; S2 on C5 axial; S11 on C10 axial | 0.000
- 2: H20-N1-S2-O3 138°; N1-S2-C5-O6 58°; C9-C10-S11-O12 -43°; C10-S11-C14-C15 -145°; S2 on C5 axial; S11 on C10 axial | 0.029
- 3: H20-N1-S2-O3 19°; N1-S2-C5-O6 54°; C9-C10-S11-O12 -90°; C10-S11-C14-C15 136°; S2 on C5 equatorial; S11 on C10 equatorial | 0.048
- 4: H20-N1-S2-O3 -128°; N1-S2-C5-O6 59°; C9-C10-S11-O12 -167°; C10-S11-C14-C15 116°; S2 on C5 axial; S11 on C10 axial | 0.048
- 5: H20-N1-S2-O3 -2°; N1-S2-C5-O6 160°; C9-C10-S11-O12 54°; C10-S11-C14-C15 129°; S2 on C5 axial; S11 on C10 axial | 0.052

**NS(=O)(=O)[C@H]1S[C@H](NO)[C@H](C(=O)O)[C@@]2(O)CCO[C@]12CCCO**

- 1: H24-N1-S2-O3 -66°; N1-S2-C5-S6 175°; S6-C7-N8-O9 78°; C7-N8-O9-H29 -108°; C7-C10-C11-O12 -95°; S2 on C5 equatorial; N8 on C7 axial; C11 on C10 equatorial; O15 on C14 axial; C16 on C14 equatorial; O18 on C19 equatorial; C20 on C19 axial; hydrogen bond N1-H···O18 2.08 Å; hydrogen bond O15-H···O12 2.05 Å | 0.000
- 2: H24-N1-S2-O3 132°; N1-S2-C5-S6 68°; S6-C7-N8-O9 154°; C7-N8-O9-H29 112°; C7-C10-C11-O12 88°; S2 on C5 equatorial; N8 on C7 axial; C11 on C10 equatorial; O15 on C14 axial; C16 on C14 equatorial; O18 on C19 equatorial; C20 on C19 axial | 0.058
- 3: H24-N1-S2-O3 -45°; N1-S2-C5-S6 172°; S6-C7-N8-O9 64°; C7-N8-O9-H29 -91°; C7-C10-C11-O12 -18°; S2 on C5 equatorial; N8 on C7 axial; C11 on C10 equatorial; O15 on C14 axial; C16 on C14 equatorial; O18 on C19 equatorial; C20 on C19 axial; hydrogen bond N1-H···O18 2.28 Å; hydrogen bond N8-H···O12 2.04 Å | 0.097
- 4: H24-N1-S2-O3 165°; N1-S2-C5-S6 168°; S6-C7-N8-O9 58°; C7-N8-O9-H29 119°; C7-C10-C11-O12 63°; S2 on C5 equatorial; N8 on C7 axial; C11 on C10 equatorial; O15 on C14 axial; C16 on C14 equatorial; O18 on C19 equatorial; C20 on C19 axial; hydrogen bond N1-H···O18 2.18 Å; hydrogen bond N8-H···O15 2.16 Å | 0.130
- 5: H24-N1-S2-O3 36°; N1-S2-C5-S6 168°; S6-C7-N8-O9 77°; C7-N8-O9-H29 -55°; C7-C10-C11-O12 -139°; hydrogen bond N1-H···O18 2.22 Å; hydrogen bond O15-H···O12 1.88 Å | 0.230

**NS(=O)(=O)[C@H]1S[C@H](NO)[C@@H](C(=O)O)[C@]2(O)CCO[C@]12CCCO**

- 1: H24-N1-S2-O3 61°; N1-S2-C5-S6 43°; S6-C7-N8-O9 64°; C7-N8-O9-H29 120°; C7-C10-C11-O12 -142°; S2 on C5 axial; N8 on C7 equatorial; C11 on C10 equatorial; O15 on C14 axial; C16 on C14 equatorial; O18 on C19 axial; C20 on C19 equatorial; hydrogen bond O15-H···O3 1.94 Å | 0.000
- 2: H24-N1-S2-O3 -173°; N1-S2-C5-S6 32°; S6-C7-N8-O9 72°; C7-N8-O9-H29 -125°; C7-C10-C11-O12 16°; hydrogen bond N8-H···O12 2.19 Å; hydrogen bond O15-H···O4 1.86 Å; hydrogen bond O23-H···O3 1.89 Å | 0.076
- 3: H24-N1-S2-O3 -167°; N1-S2-C5-S6 43°; S6-C7-N8-O9 -80°; C7-N8-O9-H29 122°; C7-C10-C11-O12 -153°; S2 on C5 axial; N8 on C7 equatorial; C11 on C10 equatorial; O15 on C14 axial; C16 on C14 equatorial; O18 on C19 axial; C20 on C19 equatorial; hydrogen bond O15-H···O4 1.94 Å | 0.090
- 4: H24-N1-S2-O3 163°; N1-S2-C5-S6 47°; S6-C7-N8-O9 126°; C7-N8-O9-H29 56°; C7-C10-C11-O12 18°; S2 on C5 axial; N8 on C7 equatorial; C11 on C10 equatorial; O15 on C14 axial; C16 on C14 equatorial; O18 on C19 axial; C20 on C19 equatorial; hydrogen bond O9-H···O12 1.99 Å; hydrogen bond O15-H···O4 1.94 Å | 0.208
- 5: H24-N1-S2-O3 54°; N1-S2-C5-S6 58°; S6-C7-N8-O9 64°; C7-N8-O9-H29 116°; C7-C10-C11-O12 -144°; S2 on C5 axial; N8 on C7 equatorial; C11 on C10 equatorial; O15 on C14 axial; C16 on C14 equatorial; O18 on C19 axial; C20 on C19 equatorial; hydrogen bond O23-H···O18 1.87 Å | 0.212

**NS(=O)(=O)[C@H]1S[C@H](OCc2ncccn2)[C@H]1C(=O)F**

- 1: H20-N1-S2-O3 -158°; N1-S2-C5-S6 170°; S6-C7-O8-C9 91°; C7-O8-C9-C10 -71°; O8-C9-C10-N11 -92°; hydrogen bond N1-H···O18 2.20 Å | 0.000
- 2: H20-N1-S2-O3 -25°; N1-S2-C5-S6 171°; S6-C7-O8-C9 156°; C7-O8-C9-C10 90°; O8-C9-C10-N11 -15° | 0.039
- 3: H20-N1-S2-O3 -127°; N1-S2-C5-S6 70°; S6-C7-O8-C9 144°; C7-O8-C9-C10 83°; O8-C9-C10-N11 157° | 0.064
- 4: H20-N1-S2-O3 -158°; N1-S2-C5-S6 170°; S6-C7-O8-C9 78°; C7-O8-C9-C10 175°; O8-C9-C10-N11 97°; hydrogen bond N1-H···O18 2.20 Å | 0.079
- 5: H20-N1-S2-O3 -139°; N1-S2-C5-S6 -49°; S6-C7-O8-C9 88°; C7-O8-C9-C10 -71°; O8-C9-C10-N11 -87° | 0.098

**NS(=O)(=O)[C@H]1S[C@H]2[C@H](C[C@H]3CCCC[C@H]3C(=O)O)CCC[C@H]2[C@@H]1F**

- 1: H25-N1-S2-O3 44°; N1-S2-C5-S6 175°; C7-C8-C9-C10 172°; C8-C9-C10-C11 144°; C14-C15-C16-O17 -168°; S6 on C7 equatorial; C9 on C8 equatorial; C23 on C22 axial; C9 on C10 axial; C16 on C15 equatorial; hydrogen bond O18-H···O4 1.89 Å | 0.000
- 2: H25-N1-S2-O3 170°; N1-S2-C5-S6 35°; C7-C8-C9-C10 165°; C8-C9-C10-C11 123°; C14-C15-C16-O17 12°; hydrogen bond N1-H···O17 1.92 Å; hydrogen bond O18-H···O4 1.80 Å | 0.003
- 3: H25-N1-S2-O3 46°; N1-S2-C5-S6 43°; C7-C8-C9-C10 126°; C8-C9-C10-C11 76°; C14-C15-C16-O17 -173°; S6 on C7 equatorial; C9 on C8 equatorial; C23 on C22 axial; C9 on C10 axial; C16 on C15 equatorial; hydrogen bond N1-H···O17 2.01 Å | 0.188
- 4: H25-N1-S2-O3 -179°; N1-S2-C5-S6 47°; C7-C8-C9-C10 174°; C8-C9-C10-C11 172°; C14-C15-C16-O17 54° | 0.331

**NS(=O)(=O)[C@H]1S[C@H]2[C@@H](C[C@H]3CCCC[C@H]3C(=O)O)CCC[C@@H]2[C@H]1F**

- 1: H25-N1-S2-O3 -131°; N1-S2-C5-S6 -73°; C7-C8-C9-C10 176°; C8-C9-C10-C11 64°; C14-C15-C16-O17 22°; hydrogen bond N1-H···O17 2.17 Å | 0.000
- 2: H25-N1-S2-O3 14°; N1-S2-C5-S6 46°; C7-C8-C9-C10 170°; C8-C9-C10-C11 64°; C14-C15-C16-O17 -165° | 0.009
- 3: H25-N1-S2-O3 51°; N1-S2-C5-S6 42°; C7-C8-C9-C10 -178°; C8-C9-C10-C11 72°; C14-C15-C16-O17 114° | 0.045
- 4: H25-N1-S2-O3 144°; N1-S2-C5-S6 53°; C7-C8-C9-C10 -60°; C8-C9-C10-C11 -180°; C14-C15-C16-O17 22° | 0.081
- 5: H25-N1-S2-O3 -116°; N1-S2-C5-S6 -77°; C7-C8-C9-C10 -86°; C8-C9-C10-C11 144°; C14-C15-C16-O17 29° | 0.114